## Enthalpies of homolysis of C=CCNC(=O)C(C=C)C[N+](=O)[O-] (computed, gas phase, 298.15 K, machine-learned potential, ±0.6 kcal/mol)

bond,radicals formed,enthalpy of homolysis (kcal/mol)
C-C,[CH]=C + [CH2]NC(=O)C(C=C)C[N+](=O)[O-],93.8
C-N,[CH2]C=C + C=CC(C[N+](=O)[O-])C([NH])=O,83.5
C-N,C=CC[NH] + C=CC([C]=O)C[N+](=O)[O-],100.4
C-C,C=CCN[C]=O + C=C[CH]C[N+](=O)[O-],74.5
C-C,C=CCNC(=O)[CH]C[N+](=O)[O-] + [CH]=C,96.7
C-C,C=C[CH]C(=O)NCC=C + [CH2][N+](=O)[O-],74.6
C-H,[CH]=CCNC(=O)C(C=C)C[N+](=O)[O-] + [H],111.2
C-H,C=[C]CNC(=O)C(C=C)C[N+](=O)[O-] + [H],109.5
C-H,C=C[CH]NC(=O)C(C=C)C[N+](=O)[O-] + [H],79.5
N-H,C=CC[N]C(=O)C(C=C)C[N+](=O)[O-] + [H],108.9
C-H,C=CCNC(=O)[C](C=C)C[N+](=O)[O-] + [H],83.8
C-H,C=[C]C(C[N+](=O)[O-])C(=O)NCC=C + [H],109.0
C-H,[CH]=CC(C[N+](=O)[O-])C(=O)NCC=C + [H],111.9
C-H,C=CCNC(=O)C([CH][N+](=O)[O-])C=C + [H],97.2
C-N,[CH2]C(C=C)C(=O)NCC=C + O=[N+][O-],63.2